## Bonds broken and formed (calculated, isolated molecules, 298.15 K, bond dissociation enthalpies in kcal/mol, ±0.5 kcal/mol)

CP(C)(=O)CCCCC=O + OO → O=CO + CP(C)(=O)CCCCO: ΔH -73.0 kcal/mol
  broken: C-C in CP(C)(=O)CCCCC=O 84.5, O-O in OO 50.1
  formed: C-O in O=CO 109.2, C-O in CP(C)(=O)CCCCO 98.4